Calculated bond dissociation enthalpy by substituent (isolated molecules, 298.15 K, machine-learned potential, ±0.6 kcal/mol)

| substituent | molecule | product | bond dissociation enthalpy (kcal/mol) |
| --- | --- | --- | --- |
| 4-pyridyl | N#Cc1ccc(COCc2ccncc2)cc1 | N#Cc1ccc(CO[CH]c2ccncc2)cc1 + [H] | 83.8 |
| methoxycarbonyl | COC(=O)COCc1ccc(C#N)cc1 | COC(=O)[CH]OCc1ccc(C#N)cc1 + [H] | 88.1 |
| chloromethyl | N#Cc1ccc(COCCCl)cc1 | N#Cc1ccc(CO[CH]CCl)cc1 + [H] | 92.8 |
| dimethylamino | CN(C)COCc1ccc(C#N)cc1 | CN(C)[CH]OCc1ccc(C#N)cc1 + [H] | 93.8 |
| oxiranyl | N#Cc1ccc(COCC2CO2)cc1 | N#Cc1ccc(CO[CH]C2CO2)cc1 + [H] | 95.0 |
| tert-butyl | CC(C)(C)COCc1ccc(C#N)cc1 | CC(C)(C)[CH]OCc1ccc(C#N)cc1 + [H] | 96.3 |
| H | COCc1ccc(C#N)cc1 | [CH2]OCc1ccc(C#N)cc1 + [H] | 96.9 |
| methylsulfonyl | CS(=O)(=O)COCc1ccc(C#N)cc1 | CS(=O)(=O)[CH]OCc1ccc(C#N)cc1 + [H] | 97.7 |